## Effects of one substituent, calculated (isolated molecules, 298.15 K, from a machine-learned potential, ±0.02 eV)

### Bond dissociation enthalpy

substituent: molecule, product, bond dissociation enthalpy (eV)
tert-butyl: CC(C)(C)CCC(Cl)Cl, CC(C)(C)CC[C](Cl)Cl + [H], 4.104
H: CCC(Cl)Cl, CC[C](Cl)Cl + [H], 4.116
difluoromethyl: FC(F)CCC(Cl)Cl, FC(F)CC[C](Cl)Cl + [H], 4.118
2-hydroxyethyl: OCCCCC(Cl)Cl, OCCCC[C](Cl)Cl + [H], 4.119
hydroxymethyl: OCCCC(Cl)Cl, OCCC[C](Cl)Cl + [H], 4.128
amino: NCCC(Cl)Cl, NCC[C](Cl)Cl + [H], 4.153
fluoro: FCCC(Cl)Cl, FCC[C](Cl)Cl + [H], 4.157

substituent: molecule, product, bond dissociation enthalpy (eV)
carbamoyl: NC(=O)c1ccc2c(O)c[nH]c2c1, NC(=O)c1[c]cc2c(O)c[nH]c2c1 + [H], 4.823
acetyl: CC(=O)c1ccc2c(O)c[nH]c2c1, CC(=O)c1[c]cc2c(O)c[nH]c2c1 + [H], 4.876
methyl: Cc1ccc2c(O)c[nH]c2c1, Cc1[c]cc2c(O)c[nH]c2c1 + [H], 4.906
mercapto: Oc1c[nH]c2cc(S)ccc12, Oc1c[nH]c2cc(S)[c]cc12 + [H], 4.918
methoxy: COc1ccc2c(O)c[nH]c2c1, COc1[c]cc2c(O)c[nH]c2c1 + [H], 4.922
hydroxy: Oc1ccc2c(O)c[nH]c2c1, Oc1[c]cc2c(O)c[nH]c2c1 + [H], 4.929
amino: Nc1ccc2c(O)c[nH]c2c1, Nc1[c]cc2c(O)c[nH]c2c1 + [H], 4.931
formyl: O=Cc1ccc2c(O)c[nH]c2c1, O=Cc1[c]cc2c(O)c[nH]c2c1 + [H], 4.942
carboxy: O=C(O)c1ccc2c(O)c[nH]c2c1, O=C(O)c1[c]cc2c(O)c[nH]c2c1 + [H], 4.961
acetoxy: CC(=O)Oc1ccc2c(O)c[nH]c2c1, CC(=O)Oc1[c]cc2c(O)c[nH]c2c1 + [H], 4.975
fluoro: Oc1c[nH]c2cc(F)ccc12, Oc1c[nH]c2cc(F)[c]cc12 + [H], 5.012
nitro: O=[N+]([O-])c1ccc2c(O)c[nH]c2c1, O=[N+]([O-])c1[c]cc2c(O)c[nH]c2c1 + [H], 5.022

### Hydrolysis of the C(=O)-O bond with O

substituent: molecule, product, reaction enthalpy (eV)
methyl: CCC(=O)OC, CCC(=O)O + CO, 0.205
cyclopropyl: COC(=O)CC1CC1, CO + O=C(O)CC1CC1, 0.207
aminomethyl: COC(=O)CCN, CO + NCCC(=O)O, 0.209
trimethylsilyl: COC(=O)C[Si](C)(C)C, CO + C[Si](C)(C)CC(=O)O, 0.211
2-oxopropyl: COC(=O)CCC(C)=O, CC(=O)CCC(=O)O + CO, 0.215
diazomethyl: COC(=O)CC=[N+]=[N-], CO + [N-]=[N+]=CCC(=O)O, 0.216
hydroxymethyl: COC(=O)CCO, CO + O=C(O)CCO, 0.217
4-methylphenyl: COC(=O)Cc1ccc(C)cc1, CO + Cc1ccc(CC(=O)O)cc1, 0.223
difluoromethyl: COC(=O)CC(F)F, CO + O=C(O)CC(F)F, 0.229
4-(trifluoromethyl)phenyl: COC(=O)Cc1ccc(C(F)(F)F)cc1, CO + O=C(O)Cc1ccc(C(F)(F)F)cc1, 0.230
4-cyanophenyl: COC(=O)Cc1ccc(C#N)cc1, CO + N#Cc1ccc(CC(=O)O)cc1, 0.234
nitrooxy: COC(=O)CO[N+](=O)[O-], CO + O=C(O)CO[N+](=O)[O-], 0.238